Conformers (computed, isolated molecules, atoms numbered as in the SMILES, hydrogens last, machine-learned potential, ±0.4 kJ/mol)

**N#C[C@](N)(CF)c1ccc(C(F)(F)F)cc1**

| conformer | shape | energy above the lowest (kJ/mol) |
| --- | --- | --- |
| 1 | C2-C3-N4-H17 -63°; C2-C3-C5-F6 63°; C2-C3-C7-C8 24°; C9-C10-C11-F12 -28° | 0.0 |
| 2 | C2-C3-N4-H17 67°; C2-C3-C5-F6 -58°; C2-C3-C7-C8 -159°; C9-C10-C11-F12 37° | 6.7 |
| 3 | C2-C3-N4-H17 65°; C2-C3-C5-F6 -177°; C2-C3-C7-C8 -163°; C9-C10-C11-F12 -96° | 10.0 |
| 4 | C2-C3-N4-H17 70°; C2-C3-C5-F6 169°; C2-C3-C7-C8 -43°; C9-C10-C11-F12 -90° | 16.3 |
| 5 | C2-C3-N4-H17 -70°; C2-C3-C5-F6 64°; C2-C3-C7-C8 -179°; C9-C10-C11-F12 -89° | 16.9 |

**CC[C@H](F)[C@](C)(CS(C)(=O)=O)c1cccnc1C**

| conformer | shape | energy above the lowest (kJ/mol) |
| --- | --- | --- |
| 1 | C1-C2-C3-F4 -63°; C2-C3-C5-C6 -83°; C3-C5-C7-S8 -179°; C5-C7-S8-C9 81°; C3-C5-C12-C13 -123° | 0.0 |
| 2 | C1-C2-C3-F4 -58°; C2-C3-C5-C6 65°; C3-C5-C7-S8 -62°; C5-C7-S8-C9 -77°; C3-C5-C12-C13 7° | 0.3 |
| 3 | C1-C2-C3-F4 -55°; C2-C3-C5-C6 -62°; C3-C5-C7-S8 80°; C5-C7-S8-C9 -166°; C3-C5-C12-C13 17° | 1.0 |
| 4 | C1-C2-C3-F4 -59°; C2-C3-C5-C6 -66°; C3-C5-C7-S8 56°; C5-C7-S8-C9 -94°; C3-C5-C12-C13 25° | 4.3 |
| 5 | C1-C2-C3-F4 -61°; C2-C3-C5-C6 177°; C3-C5-C7-S8 170°; C5-C7-S8-C9 166°; C3-C5-C12-C13 -86° | 7.3 |

**C#CC=C=CCC(=O)OC**

| conformer | shape | energy above the lowest (kJ/mol) |
| --- | --- | --- |
| 1 | C4-C5-C6-C7 -133°; C5-C6-C7-O8 -16°; C6-C7-O9-C10 178° | 0.0 |
| 2 | C4-C5-C6-C7 119°; C5-C6-C7-O8 -130°; C6-C7-O9-C10 180° | 2.7 |

18
C#CC=C=CCC(=O)OC conformer 1, 0.0 kJ/mol
C -4.4702 -1.2213 -2.2763
C -3.4554 -1.4961 -1.6839
C -2.2548 -1.8637 -1.0046
C -1.5927 -1.0412 -0.2201
C -0.9237 -0.2291 0.5508
C 0.1507 0.6862 0.0411
C 1.3889 0.6368 0.9017
O 1.4463 0.1893 2.0172
O 2.4300 1.1952 0.2675
C 3.6388 1.2378 1.0352
H -5.3602 -0.9697 -2.7968
H -1.8859 -2.8717 -1.1509
H -1.1421 -0.1958 1.6112
H -0.1968 1.7227 0.0590
H 0.4147 0.4607 -0.9893
H 3.4937 1.8330 1.9327
H 3.9408 0.2333 1.3184
H 4.3778 1.6935 0.3870

18
C#CC=C=CCC(=O)OC conformer 2, 2.7 kJ/mol
C -1.5226 -1.6750 -3.8273
C -1.8353 -0.8333 -3.0210
C -2.2431 0.1636 -2.0846
C -1.4770 0.5784 -1.0991
C -0.7315 0.9921 -0.1114
C -0.7390 0.3466 1.2494
C 0.6105 -0.2146 1.6292
O 0.8040 -1.3261 2.0452
O 1.5815 0.6978 1.4619
C 2.8937 0.2366 1.8052
H -1.2359 -2.4165 -4.5304
H -3.2311 0.5912 -2.2058
H -0.0600 1.8280 -0.2650
H -1.4590 -0.4643 1.2945
H -1.0031 1.0916 2.0032
H 2.9305 -0.0484 2.8530
H 3.1620 -0.6199 1.1931
H 3.5554 1.0720 1.6099

**NCC1=C[C@H](C(=O)O)C1**

| conformer | shape | energy above the lowest (kJ/mol) |
| --- | --- | --- |
| 1 | H10-N1-C2-C3 59°; N1-C2-C3-C4 2°; C4-C5-C6-O7 -93°; C5-C6-O8-H16 -177° | 0.0 |
| 2 | H10-N1-C2-C3 177°; N1-C2-C3-C4 132°; C4-C5-C6-O7 -90°; C5-C6-O8-H16 -177° | 3.4 |
| 3 | H10-N1-C2-C3 -174°; N1-C2-C3-C4 -126°; C4-C5-C6-O7 -96°; C5-C6-O8-H16 -178° | 3.4 |

18
NCC1=C[C@H](C(=O)O)C1 conformer 1, 0.0 kJ/mol
N -0.3689 -3.0350 0.0929
C 0.0959 -2.0537 -0.8774
C 0.2680 -0.6670 -0.3627
C 0.1161 -0.0880 0.8379
C 0.5328 1.2902 0.3389
C -0.5505 2.3237 0.4340
O -1.3316 2.6227 -0.4307
O -0.5812 2.8845 1.6633
C 0.7000 0.6155 -1.0510
H -1.2642 -2.7498 0.4680
H 0.2707 -3.0771 0.8757
H 1.0446 -2.3996 -1.2945
H -0.6041 -2.0360 -1.7158
H -0.1885 -0.4335 1.8151
H 1.4470 1.6799 0.7851
H -1.3235 3.5021 1.6585
H 0.0163 0.9969 -1.8062
H 1.7209 0.6244 -1.4312

18
NCC1=C[C@H](C(=O)O)C1 conformer 2, 3.4 kJ/mol
N 0.8833 0.5115 -2.6273
C 1.6001 0.6689 -1.3623
C 0.6784 0.4122 -0.2257
C 0.7460 -0.3319 0.8874
C -0.6375 0.0844 1.3715
C -1.6064 -1.0571 1.4616
O -2.3390 -1.4440 0.5895
O -1.5367 -1.6632 2.6683
C -0.7120 0.9367 0.0720
H 1.4916 0.7251 -3.4055
H 0.5838 -0.4483 -2.7391
H 1.9490 1.7027 -1.3103
H 2.4790 0.0231 -1.2556
H 1.4873 -0.9925 1.3139
H -0.6450 0.6459 2.3046
H -2.1533 -2.4052 2.6303
H -0.7802 2.0100 0.2464
H -1.4886 0.6217 -0.6196

18
NCC1=C[C@H](C(=O)O)C1 conformer 3, 3.4 kJ/mol
N -0.0031 1.8265 2.3819
C -0.7418 1.6701 1.1278
C -0.1407 0.5791 0.3181
C 0.3240 0.4859 -0.9361
C 0.7126 -0.9799 -0.7895
C -0.0503 -1.9016 -1.6942
O -1.0402 -2.5252 -1.4146
O 0.4985 -1.9322 -2.9298
C 0.1765 -0.8621 0.6657
H -0.4675 2.4942 2.9813
H 0.9220 2.1908 2.1958
H -1.7660 1.3918 1.3843
H -0.7927 2.5792 0.5186
H 0.4026 1.1698 -1.7690
H 1.7793 -1.1800 -0.8868
H -0.0641 -2.5114 -3.4590
H 0.9333 -0.9972 1.4358
H -0.6824 -1.4977 0.8697

**c1cc2c(cn1)SCN2CSc1ncnc2ccncc12**

| conformer | shape | energy above the lowest (kJ/mol) |
| --- | --- | --- |
| 1 | C8-N9-C10-S11 -71°; N9-C10-S11-C12 96°; C10-S11-C12-N13 -1° | 0.0 |
| 2 | C8-N9-C10-S11 -68°; N9-C10-S11-C12 -117°; C10-S11-C12-N13 -8° | 3.8 |
| 3 | C8-N9-C10-S11 -72°; N9-C10-S11-C12 178°; C10-S11-C12-N13 0° | 8.4 |
| 4 | C8-N9-C10-S11 -73°; N9-C10-S11-C12 178°; C10-S11-C12-N13 -1° | 8.4 |
| 5 | C8-N9-C10-S11 80°; N9-C10-S11-C12 -97°; C10-S11-C12-N13 -2° | 14.3 |

**CC#C/C=C/c1cccc(C#CC)c1**

| conformer | shape | energy above the lowest (kJ/mol) |
| --- | --- | --- |
| 1 | C4-C5-C6-C7 179° | 0.0 |
| 2 | C4-C5-C6-C7 4° | 0.0 |